Distorted molecules, computed positions (bohr), relaxed positions (bohr), forces (hartree/bohr, ±0.00018) and work on the way back, half of force times distance (hartree). Atoms in the order of the SMILES, hydrogens last

## CC(C)[C@@H]1CC[C@@H]([S@](C)=O)C1=O

atom x y z x0 y0 z0 Fx Fy Fz work
C1 3.891 3.494 -0.433 3.618 3.677 -0.519 -0.1011 0.0947 -0.0409 0.0242
C2 0.848 3.853 0.100 0.839 3.674 0.245 0.0567 -0.0898 0.0333 0.0102
C3 -0.203 5.999 -1.329 -0.550 5.830 -1.068 -0.1188 -0.1101 0.0822 0.0406
C4 -0.625 0.951 -0.401 -0.381 1.136 -0.358 0.0867 0.1047 0.0286 0.0209
C5 -3.346 1.062 -0.105 -3.264 0.947 -0.153 0.0335 -0.1111 -0.0109 0.0080
C6 -3.571 -2.153 -0.322 -3.796 -1.906 -0.223 -0.1561 0.0554 -0.0402 0.0224
C7 -1.600 -3.207 1.105 -1.533 -3.128 1.118 0.0740 -0.0210 0.0169 0.0018
S8 -0.159 -5.836 -0.828 -0.328 -5.701 -0.834 -0.0681 0.0058 -0.0156 0.0062
C9 2.235 -6.790 1.021 2.213 -6.705 1.165 -0.0096 0.0221 0.1008 0.0083
O10 0.770 -4.585 -3.127 0.822 -4.494 -3.090 0.0144 0.0065 -0.0085 0.0005
C11 0.372 -1.051 1.287 0.429 -1.020 1.341 0.0087 -0.0361 0.0237 0.0003
O12 2.178 -1.319 2.706 2.218 -1.081 2.756 -0.0102 0.0217 -0.0180 0.0019
H13 4.894 2.176 0.443 4.649 2.154 0.394 0.0361 -0.0579 0.0361 -0.0047
H14 3.886 3.556 -2.468 3.788 3.445 -2.562 0.0151 -0.0123 -0.0098 0.0004
H15 4.335 5.434 0.090 4.506 5.464 -0.009 0.0214 -0.0023 0.0039 0.0016
H16 0.817 4.173 2.205 0.718 3.954 2.290 -0.0099 -0.0012 -0.0196 -0.0002
H17 -0.531 5.671 -3.147 -0.565 5.541 -3.110 -0.0044 -0.0106 -0.0806 -0.0007
H18 0.456 7.629 -0.866 0.396 7.622 -0.696 0.0424 0.1044 0.0265 0.0006
H19 -2.357 5.684 -0.333 -2.500 5.999 -0.433 0.0463 0.0302 -0.0331 0.0031
H20 0.054 0.464 -2.256 0.152 0.523 -2.271 -0.0061 -0.0071 -0.0137 -0.0004
H21 -3.967 1.882 -1.697 -4.236 1.947 -1.660 -0.0424 0.0293 -0.0496 0.0057
H22 -4.033 1.693 1.594 -3.880 1.756 1.646 -0.0151 0.0181 0.0389 0.0004
H23 -3.817 -2.509 -2.507 -3.860 -2.529 -2.188 0.0167 -0.0009 0.0460 0.0070
H24 -5.621 -2.554 0.539 -5.581 -2.412 0.662 0.0434 -0.0002 -0.0203 -0.0004
H25 -1.887 -3.827 3.048 -1.957 -3.919 2.972 -0.0090 -0.0051 -0.0045 0.0007
H26 3.119 -8.299 0.188 3.165 -8.210 0.141 0.0267 -0.0334 -0.0193 -0.0004
H27 3.358 -5.176 1.579 3.487 -5.133 1.521 0.0147 -0.0006 -0.0062 0.0011
H28 1.363 -7.406 3.016 1.432 -7.429 2.926 0.0140 0.0071 -0.0460 0.0025

Sum of the work: 0.1618 hartree. Energy above the relaxed shape: 0.1676 hartree

## N#CCCCCc1cccs1

atom x y z x0 y0 z0 Fx Fy Fz work
N1 4.892 5.983 3.018 4.892 5.983 3.018 -0.0002 -0.0005 -0.0001 0.0000
C2 4.307 3.881 2.879 4.307 3.881 2.879 0.0003 0.0010 0.0000 0.0000
C3 3.477 1.252 2.693 3.477 1.252 2.693 -0.0001 -0.0008 0.0000 0.0000
C4 0.605 1.006 2.967 0.605 1.006 2.967 -0.0017 0.0038 0.0163 0.0000
C5 -0.881 2.582 1.070 -0.881 2.582 1.070 0.0117 -0.0111 0.0313 0.0000
C6 -0.182 1.621 -1.455 -0.413 1.864 -1.696 -0.0875 0.0881 -0.0794 0.0304
C7 -1.040 -0.844 -2.239 -1.040 -0.844 -2.239 0.0109 -0.0342 0.0059 0.0000
C8 -3.367 -1.973 -2.275 -3.367 -1.973 -2.275 -0.0020 0.0035 0.0008 0.0000
C9 -3.254 -4.618 -2.735 -3.254 -4.618 -2.735 0.0009 0.0004 -0.0007 0.0000
C10 -0.834 -5.467 -3.035 -0.834 -5.467 -3.035 0.0010 -0.0011 -0.0009 0.0000
S11 1.293 -3.044 -2.773 1.293 -3.044 -2.773 -0.0009 -0.0076 -0.0004 0.0000
H12 4.113 0.502 0.882 4.113 0.502 0.882 0.0002 0.0002 0.0005 0.0000
H13 4.432 0.166 4.157 4.432 0.166 4.157 -0.0002 0.0000 0.0001 0.0000
H14 0.072 1.567 4.876 0.072 1.567 4.876 0.0014 -0.0015 0.0022 0.0000
H15 0.125 -0.987 2.756 0.125 -0.987 2.756 -0.0005 0.0000 -0.0002 0.0000
H16 -0.430 4.579 1.327 -0.430 4.579 1.327 0.0012 -0.0013 -0.0045 0.0000
H17 -2.890 2.363 1.478 -2.890 2.363 1.478 0.0009 -0.0014 -0.0043 0.0000
H18 1.548 2.246 -2.211 1.548 2.246 -2.211 0.0296 -0.0029 0.0007 0.0000
H19 -1.563 3.077 -2.900 -1.563 3.077 -2.900 0.0350 -0.0347 0.0334 0.0000
H20 -5.105 -0.942 -1.985 -5.105 -0.942 -1.985 0.0002 -0.0001 0.0008 0.0000
H21 -4.888 -5.834 -2.845 -4.888 -5.834 -2.845 0.0002 0.0007 -0.0002 0.0000
H22 -0.200 -7.361 -3.416 -0.200 -7.361 -3.416 -0.0005 -0.0002 -0.0012 0.0000

Sum of the work: 0.0304 hartree. Energy above the relaxed shape: 0.0356 hartree

## C=C(CO/C=C/CF)P(C)C

atom x y z x0 y0 z0 Fx Fy Fz work
C1 -3.285 -5.005 0.314 -3.104 -5.046 0.321 0.0271 0.0095 0.0408 0.0024
C2 -2.493 -2.780 -0.643 -2.263 -2.813 -0.510 0.0559 -0.0262 0.1591 0.0174
C3 -1.045 -1.066 1.143 -1.015 -1.030 1.301 0.0113 -0.0005 0.0567 0.0046
O4 1.580 -0.470 0.504 1.467 -0.457 0.419 -0.0323 -0.0318 -0.0336 0.0030
C5 2.837 1.231 1.762 2.757 1.270 1.776 -0.1137 0.0326 0.1121 0.0060
C6 2.102 2.557 4.035 2.035 2.451 3.890 -0.0501 -0.1515 -0.1579 0.0212
C7 3.835 4.015 4.960 3.743 4.313 5.104 0.0725 0.1482 0.1564 0.0300
F8 2.737 6.682 4.884 2.758 6.752 4.883 0.0030 -0.0076 0.0034 -0.0002
P9 -2.906 -2.038 -3.511 -2.816 -2.000 -3.832 -0.0027 0.0303 -0.1969 0.0321
C10 0.352 -2.770 -5.096 0.356 -2.504 -5.163 0.0058 0.0758 -0.0285 0.0110
C11 -2.612 1.486 -3.726 -2.810 1.471 -3.686 0.0097 -0.0309 -0.0308 -0.0013
H12 -4.235 -6.179 -0.921 -4.134 -6.309 -0.915 -0.0252 -0.0268 -0.0186 0.0004
H13 -2.808 -5.761 2.300 -2.783 -5.662 2.247 -0.0073 0.0177 -0.0357 0.0017
H14 -2.074 0.743 1.297 -2.086 0.733 1.438 0.0056 -0.0058 0.0047 0.0003
H15 -0.877 -2.045 3.112 -0.899 -1.866 3.187 -0.0097 0.0203 -0.0312 0.0008
H16 4.532 1.415 1.108 4.584 1.633 0.931 0.1029 0.0160 -0.0419 0.0081
H17 0.357 1.961 4.777 0.218 2.116 4.759 -0.0155 0.0069 0.0182 0.0014
H18 5.643 4.648 4.151 5.598 4.314 4.208 -0.0040 -0.0316 0.0006 0.0054
H19 3.856 3.815 7.471 3.963 3.959 7.119 0.0122 0.0033 -0.0743 0.0140
H20 0.950 -4.726 -5.188 0.781 -4.516 -5.142 -0.0011 -0.0002 0.0022 0.0001
H21 0.378 -1.769 -7.352 0.335 -1.873 -7.124 -0.0067 -0.0346 0.0681 0.0097
H22 1.729 -1.428 -3.987 1.808 -1.486 -4.123 -0.0192 -0.0345 -0.0214 0.0017
H23 -4.297 1.933 -2.935 -4.476 2.138 -2.679 -0.0538 0.0247 0.0344 0.0118
H24 -2.858 2.333 -5.641 -2.915 2.188 -5.615 0.0159 -0.0156 0.0112 0.0008
H25 -1.127 2.208 -2.603 -1.114 2.227 -2.794 0.0194 0.0122 0.0032 -0.0001

Sum of the work: 0.1824 hartree. Energy above the relaxed shape: 0.1835 hartree

## Cc1ccc(-c2cccc([S@@](C)=O)c2)cc1

atom x y z x0 y0 z0 Fx Fy Fz work
C1 5.531 4.215 6.858 5.532 4.355 6.846 0.0281 0.0604 -0.0071 0.0043
C2 4.120 3.139 4.731 4.065 3.258 4.676 -0.0078 0.0074 0.0081 0.0004
C3 1.524 3.509 4.608 1.449 3.512 4.532 -0.0307 -0.0194 -0.0484 0.0030
C4 0.137 2.590 2.480 0.097 2.536 2.505 0.0029 -0.0086 0.0164 0.0004
C5 1.410 1.139 0.585 1.333 1.272 0.546 -0.0793 0.0331 -0.0045 0.0053
C6 -0.216 0.273 -1.686 -0.096 0.219 -1.610 0.1021 0.0182 0.0269 0.0067
C7 0.869 0.224 -4.110 0.904 0.266 -4.053 0.0443 0.0368 0.0200 0.0021
C8 -0.430 -0.644 -6.069 -0.440 -0.717 -6.088 -0.0669 -0.0420 -0.0157 0.0020
C9 -2.930 -1.805 -5.713 -2.815 -1.767 -5.719 0.0381 0.0202 -0.0063 0.0026
C10 -3.809 -1.833 -3.300 -3.797 -1.836 -3.282 -0.0195 -0.0093 0.0052 -0.0001
S11 -7.015 -3.183 -2.692 -6.865 -3.148 -2.713 0.0386 0.0083 -0.0215 0.0033
C12 -5.914 -6.450 -2.853 -5.882 -6.403 -2.847 0.0571 0.0251 -0.0205 0.0014
O13 -7.491 -2.513 -0.062 -7.504 -2.634 -0.038 -0.0114 -0.0030 0.0233 0.0005
C14 -2.363 -0.855 -1.261 -2.489 -0.844 -1.245 -0.1067 -0.0347 0.0346 0.0068
C15 3.925 0.939 0.785 3.956 1.010 0.690 0.0599 -0.0198 -0.0206 0.0012
C16 5.338 1.891 2.811 5.295 1.985 2.723 0.0092 -0.0042 -0.0098 0.0000
H17 6.394 6.201 6.371 6.355 6.172 6.330 -0.0155 -0.0340 0.0016 0.0008
H18 7.140 3.167 7.442 7.074 3.110 7.399 0.0108 -0.0151 0.0053 0.0000
H19 4.382 4.671 8.438 4.324 4.653 8.482 -0.0125 -0.0035 0.0157 0.0007
H20 0.383 4.506 5.936 0.452 4.494 6.026 0.0043 0.0072 0.0147 0.0008
H21 -1.975 2.850 2.405 -1.929 2.783 2.427 0.0276 -0.0012 -0.0005 0.0007
H22 2.802 1.082 -4.364 2.728 1.131 -4.372 -0.0246 -0.0108 0.0016 0.0006
H23 0.234 -0.687 -7.921 0.357 -0.633 -7.969 0.0166 0.0035 -0.0268 0.0018
H24 -3.976 -2.605 -7.300 -3.890 -2.504 -7.298 0.0033 0.0049 0.0041 0.0004
H25 -7.508 -7.519 -2.484 -7.556 -7.544 -2.495 -0.0293 -0.0277 0.0070 0.0010
H26 -5.109 -6.821 -4.893 -5.112 -6.807 -4.711 -0.0157 0.0070 0.0431 0.0040
H27 -4.418 -6.622 -1.321 -4.474 -6.703 -1.378 -0.0184 -0.0024 -0.0221 0.0012
H28 -3.287 -1.001 0.693 -3.348 -0.941 0.610 0.0170 0.0028 -0.0307 0.0008
H29 4.936 -0.030 -0.762 4.949 -0.015 -0.775 -0.0034 0.0046 0.0107 -0.0001
H30 7.430 1.766 2.886 7.325 1.732 2.806 -0.0183 -0.0037 -0.0039 0.0012

Sum of the work: 0.0539 hartree. Energy above the relaxed shape: 0.0544 hartree